Computed electron affinities of radicals (gas phase, 298.15 K, machine-learned potential, ±0.02 eV):

radical: anion; electron affinity (eV)
FCC1C[N]1: FCC1C[N-]1; 1.219
CNC(=O)[C](N)P(C)C: CNC(=O)[C-](N)P(C)C; 1.479
[CH2]C(=O)NCCC(C)C(C)C: [CH2-]C(=O)NCCC(C)C(C)C; 1.624
CNC(=O)C([NH])P(C)C: CNC(=O)C([NH-])P(C)C; 1.676
NC(=O)[CH]OB(O)O: NC(=O)[CH-]OB(O)O; 1.833
CC(=O)ON1CC[C](C(=O)O)CC1: CC(=O)ON1CC[C-](C(=O)O)CC1; 1.972
[CH2]C(=O)ON1CCC(C(=O)O)CC1: [CH2-]C(=O)ON1CCC(C(=O)O)CC1; 2.155
CC(=O)[N]CCC(C)C(C)C: CC(=O)[N-]CCC(C)C(C)C; 2.702
C[N]C(=O)C(N)P(C)C: C[N-]C(=O)C(N)P(C)C; 3.004
[C]#CCCO[SiH2]C#N: [C-]#CCCO[SiH2]C#N; 3.300
[NH]C(=O)COB(O)O: [NH-]C(=O)COB(O)O; 3.655
CC(=O)ON1CCC(C([O])=O)CC1: CC(=O)ON1CCC(C(=O)[O-])CC1; 3.730
NC(=O)COB([O])O: NC(=O)COB([O-])O; 3.965